**Calculated electron affinities of radicals (gas phase, 298.15 K, from a machine-learned potential, ±0.5 kcal/mol)**

radical,anion,electron affinity (kcal/mol)
O=C1[CH]C([SiH3])N1,O=C1[CH-]C([SiH3])N1,44.9
O=C1[CH]C(c2ccco2)N1,O=C1[CH-]C(c2ccco2)N1,46.0
O=C1[CH]C(c2cccs2)N1,O=C1[CH-]C(c2cccs2)N1,47.4
O=C1[CH]C(c2ccc(F)cc2)N1,O=C1[CH-]C(c2ccc(F)cc2)N1,47.8
O=C1[CH]C(c2ccncc2)N1,O=C1[CH-]C(c2ccncc2)N1,50.4
O=C1[CH]C(c2ccc(C(F)(F)F)cc2)N1,O=C1[CH-]C(c2ccc(C(F)(F)F)cc2)N1,51.6
O=C1[CH]C(Oc2ccccc2)N1,O=C1[CH-]C(Oc2ccccc2)N1,51.9
O=C1[CH]C([N+](=O)[O-])N1,O=C1[CH-]C([N+](=O)[O-])N1,61.7
O=C1CC([SiH3])[N]1,O=C1CC([SiH3])[N-]1,64.8
O=C1CC(c2ccco2)[N]1,O=C1CC(c2ccco2)[N-]1,70.6
O=C1CC(c2cccs2)[N]1,O=C1CC(c2cccs2)[N-]1,71.3
O=C1CC(c2ccc(F)cc2)[N]1,O=C1CC(c2ccc(F)cc2)[N-]1,72.0
O=C1CC(c2ccncc2)[N]1,O=C1CC(c2ccncc2)[N-]1,74.7
O=C1CC(c2ccc(C(F)(F)F)cc2)[N]1,O=C1CC(c2ccc(C(F)(F)F)cc2)[N-]1,75.7
O=C1CC(Oc2ccccc2)[N]1,O=C1CC(Oc2ccccc2)[N-]1,78.1
O=C1CC([N+](=O)[O-])[N]1,O=C1CC([N+](=O)[O-])[N-]1,87.6